**Geometry and vibrations of CN(C)CNC(=O)COc1ccccc1, C11H16N2O2, computed (isolated molecules, Å, at the energy minimum)**

31
CN(C)CNC(=O)COc1ccccc1 C11H16N2O2
H -2.5868 2.7797 -2.1016
H -1.3793 0.6234 2.8249
N -0.2659 -1.6622 0.8663
H 2.5580 -0.5201 2.1169
H 0.9215 -2.1355 2.4737
H 2.1641 1.1983 2.2989
C 0.1196 -1.4346 2.2564
H 1.3432 -0.1937 -1.6759
H -0.1244 1.8585 2.7061
C -1.7269 2.1311 -2.0121
H -0.6701 1.0309 1.2425
H 0.7905 -2.1483 -2.1770
H 1.6509 2.2256 -1.8627
C 0.6485 1.8218 -1.8805
H -0.7443 -1.6656 2.8779
C -0.8115 -0.0836 -1.8005
N 0.5631 -0.1016 2.5721
C -0.0151 -2.2944 -1.4591
C -0.4571 0.8993 2.3137
H -0.2975 3.7386 -2.0660
C 0.4764 0.4415 -1.7804
H 1.7020 0.3351 0.8229
O 1.6911 -2.6066 0.1776
C 0.5691 -2.1914 -0.0538
H -2.9037 0.3255 -1.9344
H -1.1549 -1.3297 0.5334
C -1.9148 0.7612 -1.9176
H -0.4122 -3.2991 -1.5882
O -1.1026 -1.4188 -1.6918
C 1.8115 0.2437 1.9114
C -0.4421 2.6709 -1.9933

Vibrational wavenumbers, cm⁻¹: 29, 34, 68, 79, 86, 105, 184, 236, 242, 264, 267, 291, 312, 378, 402, 420, 444, 489, 519, 541, 577, 588, 624, 650, 694, 707, 767, 799, 839, 847, 865, 907, 981, 999, 1014, 1030, 1045, 1055, 1064, 1072, 1080, 1093, 1110, 1123, 1171, 1191, 1199, 1234, 1241, 1283, 1288, 1327, 1331, 1361, 1375, 1383, 1406, 1444, 1466, 1485, 1487, 1490, 1499, 1499, 1514, 1528, 1532, 1563, 1639, 1651, 1753, 2956, 2983, 3070, 3073, 3077, 3082, 3119, 3133, 3134, 3142, 3185, 3192, 3203, 3210, 3215, 3627
Zero-point energy: 691.8 kJ/mol
Entropy at 298.15 K (vibrations below 60 cm^-1 counted as 60): 504.4 J/(mol K)
Rotational constants (GHz): 0.811, 0.487, 0.385